# Bond lengths and angles (calculated, isolated molecules, atoms numbered as in the SMILES, hydrogens last)

## CN(CS(C)(=O)=O)C(=O)CCl

bond	length (Å)
C1-N2	1.458
N2-C3	1.437
C3-S4	1.796
S4-C5	1.763
S4=O6	1.436
S4=O7	1.433
N2-C8	1.362
C8=O9	1.220
C8-C10	1.515
C10-Cl11	1.784

angle	value (degrees)
C1-N2-C3	117.4
C1-N2-C8	125.3
C3-N2-C8	117.2
N2-C3-S4	113.0
C3-S4-C5	104.1
C3-S4-O6	107.6
C3-S4-O7	106.4
C5-S4-O6	108.2
C5-S4-O7	109.2
O6-S4-O7	120.2
N2-C8-O9	122.5
N2-C8-C10	117.7
O9-C8-C10	119.9
C8-C10-Cl11	109.7

## CN(CS(C)(=O)=O)C(=O)Cc1ccccc1

bond	length (Å)
C1-N2	1.458
N2-C3	1.436
C3-S4	1.797
S4-C5	1.763
S4=O6	1.436
S4=O7	1.434
N2-C8	1.370
C8=O9	1.223
C8-C10	1.516
C10-C11	1.512
C11:C12	1.397
C12:C13	1.389
C13:C14	1.392
C14:C15	1.389
C15:C16	1.392
C16:C11	1.392

angle	value (degrees)
C1-N2-C3	118.0
C1-N2-C8	124.4
C3-N2-C8	117.2
N2-C3-S4	113.8
C3-S4-C5	104.4
C3-S4-O6	107.6
C3-S4-O7	106.5
C5-S4-O6	108.1
C5-S4-O7	109.0
O6-S4-O7	120.1
N2-C8-O9	121.4
N2-C8-C10	117.9
O9-C8-C10	120.6
C8-C10-C11	110.3

## CN(C[S@@](C)=O)C(=O)CCC(=O)O

bond	length (Å)
C1-N2	1.457
N2-C3	1.434
C3-S4	1.821
S4-C5	1.795
S4=O6	1.486
N2-C7	1.364
C7=O8	1.222
C7-C9	1.516
C9-C10	1.514
C10-C11	1.503
C11=O12	1.204
C11-O13	1.346

angle	value (degrees)
C1-N2-C3	118.5
C1-N2-C7	123.9
C3-N2-C7	117.6
N2-C3-S4	110.0
C3-S4-C5	95.1
C3-S4-O6	105.7
C5-S4-O6	106.9
N2-C7-O8	121.8
N2-C7-C9	116.7
O8-C7-C9	121.5
C7-C9-C10	110.3
C9-C10-C11	111.1
C10-C11-O12	125.4
C10-C11-O13	111.8

## CN(C[S@@](C)=O)C(=O)CO

bond	length (Å)
C1-N2	1.459
N2-C3	1.436
C3-S4	1.826
S4-C5	1.790
S4=O6	1.485
N2-C7	1.355
C7=O8	1.226
C7-C9	1.520
C9-O10	1.396

angle	value (degrees)
C1-N2-C3	119.0
C1-N2-C7	122.5
C3-N2-C7	118.4
N2-C3-S4	114.2
C3-S4-C5	97.3
C3-S4-O6	106.2
C5-S4-O6	106.6
N2-C7-O8	123.1
N2-C7-C9	117.7
O8-C7-C9	119.3
C7-C9-O10	109.6

## CN(C[S@@](C)=O)C(=O)C[SiH3]

bond	length (Å)
C1-N2	1.458
N2-C3	1.436
C3-S4	1.827
S4-C5	1.789
S4=O6	1.486
N2-C7	1.364
C7=O8	1.227
C7-C9	1.509
C9-Si10	1.883

angle	value (degrees)
C1-N2-C3	117.4
C1-N2-C7	124.0
C3-N2-C7	118.1
N2-C3-S4	114.2
C3-S4-C5	97.1
C3-S4-O6	106.7
C5-S4-O6	106.5
N2-C7-O8	121.4
N2-C7-C9	118.2
O8-C7-C9	120.4
C7-C9-Si10	109.1

## CN(CS)C(=O)CF

bond	length (Å)
C1-N2	1.452
N2-C3	1.442
C3-S4	1.820
N2-C5	1.356
C5=O6	1.223
C5-C7	1.518
C7-F8	1.384

angle	value (degrees)
C1-N2-C3	116.1
C1-N2-C5	124.8
C3-N2-C5	116.2
N2-C3-S4	114.0
N2-C5-O6	122.5
N2-C5-C7	118.8
O6-C5-C7	118.7
C5-C7-F8	112.8